Calculated bond lengths and angles (gas phase, atoms numbered as in the SMILES, hydrogens last)

O=CN(CCCl)CCCO:

bond	length (Å)
O1=C2	1.221
C2-N3	1.350
N3-C4	1.448
C4-C5	1.520
C5-Cl6	1.780
N3-C7	1.459
C7-C8	1.523
C8-C9	1.522
C9-O10	1.410
C2-H11	1.099
C4-H12	1.090
C4-H13	1.089
C5-H14	1.086
C5-H15	1.086
C7-H16	1.090
C7-H17	1.088
C8-H18	1.094
C8-H19	1.091
C9-H20	1.089
C9-H21	1.095
O10-H22	0.966

angle	value (degrees)
O1-C2-N3	125.2
C2-N3-C4	120.6
C2-N3-C7	120.2
C4-N3-C7	119.1
N3-C4-C5	111.2
C4-C5-Cl6	109.8
N3-C7-C8	113.2
C7-C8-C9	113.0
C8-C9-O10	112.2

CC(C)(C)[C@H]1CO[C@H](C2CC2)C1:

bond	length (Å)
C1-C2	1.529
C2-C3	1.529
C2-C4	1.528
C2-C5	1.540
C5-C6	1.541
C6-O7	1.418
O7-C8	1.423
C8-C9	1.492
C9-C10	1.499
C10-C11	1.504
C8-C12	1.529
C12-C5	1.544
C11-C9	1.503
C1-H13	1.091
C1-H14	1.091
C1-H15	1.091
C3-H16	1.091
C3-H17	1.090
C3-H18	1.090
C4-H19	1.091
C4-H20	1.091
C4-H21	1.090
C5-H22	1.092
C6-H23	1.096
C6-H24	1.087
C8-H25	1.101
C9-H26	1.082
C10-H27	1.078
C10-H28	1.080
C11-H29	1.079
C11-H30	1.081
C12-H31	1.088
C12-H32	1.090

angle	value (degrees)
C1-C2-C3	109.0
C1-C2-C4	108.6
C1-C2-C5	108.9
C3-C2-C4	108.9
C3-C2-C5	112.6
C4-C2-C5	108.8
C2-C5-C6	114.9
C2-C5-C12	115.9
C6-C5-C12	102.5
C5-C6-O7	106.4
C6-O7-C8	105.3
O7-C8-C9	110.0
O7-C8-C12	104.2
C9-C8-C12	115.2

CC(C)(C)[C@H]1CO[C@@H](C2CC2)C1:

bond	length (Å)
C1-C2	1.528
C2-C3	1.528
C2-C4	1.529
C2-C5	1.542
C5-C6	1.544
C6-O7	1.418
O7-C8	1.422
C8-C9	1.492
C9-C10	1.503
C10-C11	1.503
C8-C12	1.527
C12-C5	1.541
C11-C9	1.499
C1-H13	1.090
C1-H14	1.091
C1-H15	1.090
C3-H16	1.091
C3-H17	1.092
C3-H18	1.090
C4-H19	1.090
C4-H20	1.091
C4-H21	1.091
C5-H22	1.093
C6-H23	1.096
C6-H24	1.087
C8-H25	1.102
C9-H26	1.082
C10-H27	1.079
C10-H28	1.080
C11-H29	1.080
C11-H30	1.079
C12-H31	1.088
C12-H32	1.090

angle	value (degrees)
C1-C2-C3	109.3
C1-C2-C4	109.1
C1-C2-C5	112.1
C3-C2-C4	108.3
C3-C2-C5	109.1
C4-C2-C5	108.9
C2-C5-C6	114.7
C2-C5-C12	115.0
C6-C5-C12	102.4
C5-C6-O7	106.8
C6-O7-C8	105.3
O7-C8-C9	109.9
O7-C8-C12	103.8
C9-C8-C12	115.3

NCc1cncc(C(N)=O)c1:

bond	length (Å)
N1-C2	1.461
C2-C3	1.505
C3:C4	1.399
C4:N5	1.332
N5:C6	1.337
C6:C7	1.390
C7-C8	1.495
C8-N9	1.363
C8=O10	1.217
C7:C11	1.394
C11:C3	1.384
N1-H12	1.011
N1-H13	1.012
C2-H14	1.095
C2-H15	1.091
C4-H16	1.082
C6-H17	1.083
N9-H18	1.002
N9-H19	1.004
C11-H20	1.082

angle	value (degrees)
N1-C2-C3	110.5
C2-C3-C4	120.7
C2-C3-C11	121.8
C4-C3-C11	117.5
C3-C4-N5	124.1
C4-N5-C6	117.3
N5-C6-C7	123.6
C6-C7-C8	124.0
C6-C7-C11	118.1
C8-C7-C11	117.9
C7-C8-N9	116.5
C7-C8-O10	121.4
N9-C8-O10	122.1
C7-C11-C3	119.5